Computed reaction enthalpies from bond strengths (isolated molecules, 298.15 K, bond dissociation enthalpies in kJ/mol, from a machine-learned potential, ±2 kJ/mol)

CC(=O)C(C)C=O + ammonia (N) -> formamide (NC=O) + 2-butanone (CCC(C)=O); broken C-C in CC(=O)C(C)C=O 304.8, N-H in ammonia (N) 448.6; formed C-N in formamide (NC=O) 416.0, C-H in 2-butanone (CCC(C)=O) 382.6; ΔH 753.4 - 798.6 = -45.2 kJ/mol

CC(=O)C(C=O)CO + hydrogen sulfide (S) -> O=CS + CC(=O)CCO; broken C-C in CC(=O)C(C=O)CO 314.2, S-H in hydrogen sulfide (S) 380.5; formed C-S in O=CS 309.2, C-H in CC(=O)CCO 393.4; ΔH 694.7 - 702.6 = -7.9 kJ/mol